**Bonds broken and formed, computed (gas phase, 298.15 K, bond dissociation enthalpies in kJ/mol, machine-learned potential, ±1.9 kJ/mol)**

O=C1CCC(=O)N1 + ammonia (N) → NC1CC(=O)NC1=O + hydrogen ([H][H]): ΔH 74 kJ/mol
  broken: C-H in O=C1CCC(=O)N1 397, N-H in ammonia (N) 449
  formed: C-N in NC1CC(=O)NC1=O 337, H-H in hydrogen ([H][H]) 435